# Bond lengths and angles of C/N=C(\COc1ccccc1)N(C)C, calculated (gas phase, atoms numbered as in the SMILES, hydrogens last)

{"bond": "C1-N2", "length_angstrom": 1.453}
{"bond": "N2=C3", "length_angstrom": 1.280}
{"bond": "C3-C4", "length_angstrom": 1.522}
{"bond": "C4-O5", "length_angstrom": 1.415}
{"bond": "O5-C6", "length_angstrom": 1.365}
{"bond": "C6:C7", "length_angstrom": 1.391}
{"bond": "C7:C8", "length_angstrom": 1.394}
{"bond": "C8:C9", "length_angstrom": 1.387}
{"bond": "C9:C10", "length_angstrom": 1.394}
{"bond": "C10:C11", "length_angstrom": 1.385}
{"bond": "C3-N12", "length_angstrom": 1.379}
{"bond": "N12-C13", "length_angstrom": 1.454}
{"bond": "N12-C14", "length_angstrom": 1.450}
{"bond": "C11:C6", "length_angstrom": 1.395}
{"bond": "C1-H15", "length_angstrom": 1.087}
{"bond": "C1-H16", "length_angstrom": 1.095}
{"bond": "C1-H17", "length_angstrom": 1.093}
{"bond": "C4-H18", "length_angstrom": 1.089}
{"bond": "C4-H19", "length_angstrom": 1.090}
{"bond": "C7-H20", "length_angstrom": 1.079}
{"bond": "C8-H21", "length_angstrom": 1.081}
{"bond": "C9-H22", "length_angstrom": 1.080}
{"bond": "C10-H23", "length_angstrom": 1.081}
{"bond": "C11-H24", "length_angstrom": 1.081}
{"bond": "C13-H25", "length_angstrom": 1.083}
{"bond": "C13-H26", "length_angstrom": 1.088}
{"bond": "C13-H27", "length_angstrom": 1.097}
{"bond": "C14-H28", "length_angstrom": 1.088}
{"bond": "C14-H29", "length_angstrom": 1.095}
{"bond": "C14-H30", "length_angstrom": 1.085}

{"angle": "C1-N2-C3", "value_degrees": 119.6}
{"angle": "N2-C3-C4", "value_degrees": 124.0}
{"angle": "N2-C3-N12", "value_degrees": 119.7}
{"angle": "C4-C3-N12", "value_degrees": 116.3}
{"angle": "C3-C4-O5", "value_degrees": 114.9}
{"angle": "C4-O5-C6", "value_degrees": 117.7}
{"angle": "O5-C6-C7", "value_degrees": 124.5}
{"angle": "O5-C6-C11", "value_degrees": 115.3}
{"angle": "C7-C6-C11", "value_degrees": 120.2}
{"angle": "C6-C7-C8", "value_degrees": 119.2}
{"angle": "C7-C8-C9", "value_degrees": 121.0}
{"angle": "C8-C9-C10", "value_degrees": 119.2}
{"angle": "C9-C10-C11", "value_degrees": 120.5}
{"angle": "C10-C11-C6", "value_degrees": 119.9}